**Computed tautomers (isolated molecules, 298.15 K, ±0.5 kcal/mol)**

| tautomer A | tautomer B | ΔH (A to B) (kcal/mol) | ΔG (A to B) (kcal/mol) |
| --- | --- | --- | --- |
| O=C(O)C1CCCC(CO)C1 | OCC1CCCC(=C(O)O)C1 | 23.3 | 24.5 |
| CCN1C(=O)CC(=O)NC1=O | CCn1c(O)nc(O)cc1=O | 15.3 | 16.2 |
| CCN1C(=O)CC(=O)NC1=O | CCN1C(=O)CC(O)=NC1=O | 13.7 | 14.0 |
| CCN1C(=O)CC(=O)NC1=O | CCn1c(=O)cc(O)[nH]c1=O | 9.3 | 9.9 |
| CCN1C(=O)CC(=O)NC1=O | CCn1c(O)cc(=O)nc1O | 29.4 | 30.1 |
| CC(=O)OCNC(=O)NCC1CC1 | CC(=O)OCNC(O)=NCC1CC1 | 17.7 | 18.5 |
| CC(=O)OCNC(=O)NCC1CC1 | C=C(O)OCNC(O)=NCC1CC1 | 42.0 | 43.4 |
| CC(=O)OCNC(=O)NCC1CC1 | C=C(O)OCN=C(O)NCC1CC1 | 42.9 | 43.5 |
| CC(=O)OCNC(=O)NCC1CC1 | C=C(O)OCNC(=O)NCC1CC1 | 25.5 | 26.7 |
| CS(=O)(=O)CNC(=O)C(C#N)CCO | CS(=O)(=O)CNC(O)=C(C#N)CCO | 13.3 | 12.3 |
| CS(=O)(=O)CNC(=O)C(C#N)CCO | CS(=O)(=O)CN=C(O)C(C#N)CCO | 13.4 | 12.4 |
| CC(=O)NC1COO1 | C=C(O)NC1COO1 | 22.7 | 23.7 |
| CC(=O)NC1COO1 | CC(O)=NC1COO1 | 9.9 | 11.0 |
| CS(=O)(=O)c1cscc1C(N)=O | CS(=O)(=O)c1cscc1C(=N)O | 13.2 | 13.2 |